## Isomers of C16H24N2O3 (calculated, isolated molecules, 298.15 K, machine-learned potential, ±1.3 kJ/mol)

{"isomer": "CN(C)[C@H]1O[C@H]([C@](C)(/C=N\\O)c2ccccc2)CC[C@H]1O", "relative_enthalpy_kj_per_mol": 18}
{"isomer": "CN(C)[C@H]1O[C@H]([C@@](C)(/C=N/O)c2ccccc2)CC[C@H]1O", "relative_enthalpy_kj_per_mol": 5}
{"isomer": "CN(C)[C@H]1O[C@H]([C@@](C)(/C=N/O)c2ccccc2)CC[C@@H]1O", "relative_enthalpy_kj_per_mol": 0}
{"isomer": "CN(C)[C@H]1O[C@H]([C@](C)(/C=N/O)c2ccccc2)CC[C@H]1O", "relative_enthalpy_kj_per_mol": 14}